**Conformers (computed, gas phase, atoms numbered as in the SMILES, hydrogens last, ±0.4 kJ/mol)**

O=S(=O)(N[C@@H]1CCOCN1)[C@H]1C[C@@H]2CNCN[C@@H]2CO1:

conformer	shape	ΔE (kJ/mol)
1	O1-S2-N4-C5 170°; S2-N4-C5-C6 50°; O1-S2-C11-C12 52°; hydrogen bond N10-H···O20 2.05 Å	0.00
2	O1-S2-N4-C5 -133°; S2-N4-C5-C6 -69°; O1-S2-C11-C12 57°	3.00
3	O1-S2-N4-C5 -140°; S2-N4-C5-C6 -73°; O1-S2-C11-C12 -41°	11.46
4	O1-S2-N4-C5 -147°; S2-N4-C5-C6 -164°; O1-S2-C11-C12 -40°	12.18

O=S(=O)(N[C@@H]1CCOCO1)[C@@H]1CCCN1:

conformer	shape	ΔE (kJ/mol)
1	O1-S2-N4-C5 171°; S2-N4-C5-C6 -163°; O1-S2-C11-C12 40°; N4 on C5 equatorial	0.00
2	O1-S2-N4-C5 176°; S2-N4-C5-C6 -141°; O1-S2-C11-C12 -70°; N4 on C5 equatorial	2.61
3	O1-S2-N4-C5 19°; S2-N4-C5-C6 -138°; O1-S2-C11-C12 60°; N4 on C5 axial; hydrogen bond N15-H···O10 2.16 Å	5.05
4	O1-S2-N4-C5 -13°; S2-N4-C5-C6 -148°; O1-S2-C11-C12 174°; N4 on C5 equatorial	6.04

O=S(=O)(N[C@@H]1CCOCO1)[C@H]1CCCN1:

conformer	shape	ΔE (kJ/mol)
1	O1-S2-N4-C5 173°; S2-N4-C5-C6 -166°; O1-S2-C11-C12 -48°; N4 on C5 equatorial	0.00
2	O1-S2-N4-C5 158°; S2-N4-C5-C6 -121°; O1-S2-C11-C12 56°; N4 on C5 equatorial	12.58
3	O1-S2-N4-C5 154°; S2-N4-C5-C6 -108°; O1-S2-C11-C12 46°; N4 on C5 equatorial	15.90
4	O1-S2-N4-C5 -10°; S2-N4-C5-C6 -153°; O1-S2-C11-C12 -54°; N4 on C5 equatorial	15.97

O=S(=O)(N[C@@H]1CCSC1)[C@@]12CCC[C@@H]1SCNC2:

conformer	shape	ΔE (kJ/mol)
1	O1-S2-N4-C5 138°; S2-N4-C5-C6 -76°; O1-S2-C10-C11 163°; S2 on C10 axial; C11 on C10 equatorial; C13 on C14 axial; hydrogen bond N17-H···O1 2.19 Å	0.00
2	O1-S2-N4-C5 0°; S2-N4-C5-C6 -156°; O1-S2-C10-C11 44°; S2 on C10 axial; C11 on C10 equatorial; C13 on C14 axial; hydrogen bond N17-H···O3 2.23 Å	3.09
3	O1-S2-N4-C5 -6°; S2-N4-C5-C6 -161°; O1-S2-C10-C11 -173°; S2 on C10 equatorial; C11 on C10 axial; C13 on C14 equatorial	6.33
4	O1-S2-N4-C5 134°; S2-N4-C5-C6 -81°; O1-S2-C10-C11 -176°; S2 on C10 equatorial; C11 on C10 axial; C13 on C14 equatorial	7.19
5	O1-S2-N4-C5 157°; S2-N4-C5-C6 -96°; O1-S2-C10-C11 -63°; S2 on C10 axial; C11 on C10 equatorial; C13 on C14 axial	9.41